**Isomers of C12H11NO4 (computed, isolated molecules, 298.15 K, ±1.1 kJ/mol)**

{"isomer": "C=C/C(O)=C/C(=O)Cc1ccc([N+](=O)[O-])cc1", "relative_enthalpy_kj_per_mol": 0}
{"isomer": "C=C/C(O)=C\\C(=O)Cc1ccc([N+](=O)[O-])cc1", "relative_enthalpy_kj_per_mol": 43}